**Reaction thermochemistry (calculated, isolated molecules, 298.15 K, ±3 kJ/mol)**

| reaction | ΔH (kJ/mol) |
| --- | --- |
| COCN(CO)C(=O)O + O (water) → COCNCO + O=C(O)O | 26.8 |
| COCN(CO)C(=O)O + ClCl (chlorine) → COCN(C(=O)O)C(O)Cl + Cl (hydrogen chloride) | -130.0 |
| COCN(CO)C(=O)O + CN (methylamine) → CNC(=O)N(CO)COC + O (water) | -23.6 |
| COCN(CO)C(=O)O + CO (methanol) → COCN(CO)C(=O)OC + O (water) | -18.2 |
| C#CCC(O)(O)OC + ClCl (chlorine) → C#CC(Cl)C(O)(O)OC + Cl (hydrogen chloride) | -98.6 |
| C#CCC(O)(O)OC + C (methane) → C#C (acetylene) + CCC(O)(O)OC | 27.3 |
| C#CCC(O)(O)OC → C#CC=C(O)OC + O (water) | 56.5 |
| C#CCC(O)(O)OC + C (methane) → C#CC (propyne) + COC(C)(O)O | 7.2 |
| CS(=O)C=N + ClCl (chlorine) → N=CS(=O)CCl + Cl (hydrogen chloride) | -101.2 |
| CS(=O)C=N + [H][H] (hydrogen) → CS(=O)CN | -106.0 |
| CC(=O)OC=CCCO + O (water) → CC(=O)O (acetic acid) + OC=CCCO | -6.9 |
| CC(=O)OC=CCCO + BrBr (bromine) → CC(=O)OC(Br)C(Br)CCO | -112.4 |
| CC(=O)OC=CCCO + ClCl (chlorine) → CC(=O)OC=CCC(O)Cl + Cl (hydrogen chloride) | -145.0 |
| CC(=O)OC=CCCO + [H][H] (hydrogen) → CC(=O)OCCCCO | -117.7 |
| NC(C(=O)O)C1CCC1 + C (methane) → CC(=O)O (acetic acid) + NCC1CCC1 (aminomethylcyclobutane) | 20.2 |
| NC(C(=O)O)C1CCC1 + [H][H] (hydrogen) → CCC(C)C(N)C(=O)O | -145.9 |
| NC(C(=O)O)C1CCC1 + ClCl (chlorine) → NC(C(=O)O)C1CC(Cl)C1 + Cl (hydrogen chloride) | -131.7 |
| NC(C(=O)O)C1CCC1 + [H][H] (hydrogen) → CCCCC(N)C(=O)O | -140.1 |
| COCC=CCCN + BrBr (bromine) → COCC(Br)C(Br)CCN | -122.4 |
| COCC=CCCN + Cl (hydrogen chloride) → COCCC(Cl)CCN | -72.4 |
| COCC=CCCN + O (water) → COCCC(O)CCN | -60.1 |
| COCC=CCCN + ClCl (chlorine) → COCC=CC(Cl)CN + Cl (hydrogen chloride) | -131.3 |